Relaxed molecules: calculated positions (Å); atoms in the order of the SMILES, hydrogens last

atom	x (Å)	y (Å)	z (Å)
C1	0.533	2.903	-1.458
C2	-0.644	2.570	-0.930
C3	-0.829	2.005	0.443
C4	-1.558	0.661	0.424
C5	-0.799	-0.424	-0.347
C6	-1.624	-1.706	-0.438
C7	-2.804	-1.618	-1.367
O8	-3.052	-0.671	-2.074
C9	0.556	-0.700	0.258
C10	1.718	-0.502	-0.485
C11	2.975	-0.753	0.057
C12	3.068	-1.207	1.363
Cl13	4.626	-1.526	2.050
C14	1.928	-1.414	2.130
C15	0.683	-1.158	1.571
H16	0.609	3.309	-2.457
H17	1.452	2.779	-0.898
H18	-1.545	2.697	-1.524
H19	-1.414	2.704	1.045
H20	0.144	1.899	0.928
H21	-2.540	0.790	-0.035
H22	-1.723	0.324	1.451
H23	-0.642	-0.063	-1.366
H24	-1.993	-2.021	0.544
H25	-1.013	-2.541	-0.798
H26	-3.453	-2.511	-1.388
H27	1.640	-0.140	-1.501
H28	3.872	-0.600	-0.526
H29	2.021	-1.768	3.146
H30	-0.201	-1.319	2.176

Bonds of each atom but hydrogen, with their lengths:
C1: C2 1.332, H16 1.081, H17 1.083
C2: C1 1.332, C3 1.496, H18 1.087
C3: C2 1.496, C4 1.529, H19 1.092, H20 1.092
C4: C3 1.529, C5 1.532, H21 1.092, H22 1.093
C5: C4 1.532, C6 1.527, C9 1.509, H23 1.092
C6: C5 1.527, C7 1.504, H24 1.095, H25 1.096
C7: C6 1.504, O8 1.208, H26 1.104
O8: C7 1.208
C9: C5 1.509, C10 1.393, C15 1.396
C10: C9 1.393, C11 1.392, H27 1.081
C11: C10 1.392, C12 1.386, H28 1.081
C12: C11 1.386, Cl13 1.732, C14 1.390
Cl13: C12 1.732
C14: C12 1.390, C15 1.389, H29 1.080
C15: C9 1.396, C14 1.389, H30 1.083

Double bonds: C1=C2, C7=O8
Aromatic bonds: C9:C10, C9:C15, C10:C11, C11:C12, C12:C14, C14:C15

SMILES: C=CCC[C@H](CC=O)c1ccc(Cl)cc1


atom	x (Å)	y (Å)	z (Å)
O1	2.766	-0.995	-1.356
C2	2.957	-1.971	-0.677
O3	4.169	-2.283	-0.176
C4	1.903	-2.959	-0.251
C5	1.491	-2.709	1.180
C6	0.664	-1.721	1.559
C7	0.074	-0.742	0.670
C8	-0.752	0.226	1.108
C9	-1.366	1.269	0.286
C10	-2.366	2.071	0.844
C11	-2.994	3.067	0.104
C12	-2.602	3.255	-1.206
F13	-3.197	4.214	-1.933
C14	-1.606	2.493	-1.795
C15	-0.991	1.503	-1.043
H16	4.768	-1.579	-0.455
H17	2.304	-3.965	-0.349
H18	1.060	-2.847	-0.928
H19	1.911	-3.362	1.932
H20	0.422	-1.628	2.613
H21	0.341	-0.790	-0.378
H22	-1.002	0.250	2.163
H23	-2.661	1.910	1.872
H24	-3.769	3.687	0.528
H25	-1.322	2.684	-2.819
H26	-0.200	0.921	-1.494

Bonds of each atom but hydrogen, with their lengths:
O1: C2 1.204
C2: O1 1.204, O3 1.348, C4 1.506
O3: C2 1.348, H16 0.966
C4: C2 1.506, C5 1.510, H17 1.087, H18 1.087
C5: C4 1.510, C6 1.343, H19 1.081
C6: C5 1.343, C7 1.448, H20 1.085
C7: C6 1.448, C8 1.346, H21 1.083
C8: C7 1.346, C9 1.463, H22 1.084
C9: C8 1.463, C10 1.398, C15 1.401
C10: C9 1.398, C11 1.391, H23 1.082
C11: C10 1.391, C12 1.380, H24 1.079
C12: C11 1.380, F13 1.342, C14 1.385
F13: C12 1.342
C14: C12 1.385, C15 1.387, H25 1.080
C15: C9 1.401, C14 1.387, H26 1.081

Double bonds: O1=C2, C5=C6, C7=C8
Aromatic bonds: C9:C10, C9:C15, C10:C11, C11:C12, C12:C14, C14:C15

SMILES: O=C(O)C/C=C\C=C\c1ccc(F)cc1


atom	x (Å)	y (Å)	z (Å)
C1	-0.583	-0.617	1.971
C2	-0.379	0.585	1.052
C3	0.036	1.788	1.898
C4	-1.686	0.909	0.332
C5	0.750	0.305	0.049
C6	0.485	-0.810	-0.977
C7	1.676	-1.729	-1.054
O8	2.243	-2.038	-2.076
C9	0.135	-0.266	-2.356
O10	-0.246	-1.280	-3.260
H11	-1.345	-0.396	2.719
H12	0.340	-0.865	2.497
H13	-0.910	-1.501	1.423
H14	0.184	2.670	1.274
H15	0.967	1.588	2.431
H16	-0.731	2.021	2.637
H17	-1.570	1.779	-0.316
H18	-2.029	0.072	-0.278
H19	-2.470	1.132	1.056
H20	1.652	0.074	0.625
H21	0.974	1.225	-0.500
H22	-0.343	-1.440	-0.632
H23	2.031	-2.121	-0.083
H24	0.990	0.300	-2.738
H25	-0.709	0.417	-2.277
H26	0.542	-1.806	-3.421

Bonds of each atom but hydrogen, with their lengths:
C1: C2 1.527, H11 1.090, H12 1.091, H13 1.090
C2: C1 1.527, C3 1.528, C4 1.527, C5 1.536
C3: C2 1.528, H14 1.091, H15 1.091, H16 1.090
C4: C2 1.527, H17 1.091, H18 1.091, H19 1.090
C5: C2 1.536, C6 1.538, H20 1.095, H21 1.095
C6: C5 1.538, C7 1.506, C9 1.523, H22 1.096
C7: C6 1.506, O8 1.209, H23 1.106
O8: C7 1.209
C9: C6 1.523, O10 1.411, H24 1.094, H25 1.089
O10: C9 1.411, H26 0.961

Double bond: C7=O8

SMILES: CC(C)(C)C[C@H](C=O)CO


atom	x (Å)	y (Å)	z (Å)
C1	0.542	0.135	1.838
Si2	0.171	0.782	0.125
C3	1.674	1.656	-0.560
C4	-1.283	1.955	0.179
C5	-0.260	-0.661	-0.997
C6	0.682	-1.857	-0.957
C7	-0.262	-2.663	-0.460
Cl8	-0.270	-4.300	0.048
C9	-1.363	-1.643	-0.449
H10	0.780	0.959	2.513
H11	-0.306	-0.404	2.261
H12	1.395	-0.543	1.826
H13	1.949	2.507	0.064
H14	1.491	2.028	-1.569
H15	2.534	0.986	-0.602
H16	-1.062	2.824	0.802
H17	-1.536	2.316	-0.818
H18	-2.167	1.467	0.592
H19	-0.482	-0.314	-2.011
H20	1.722	-1.989	-1.211
H21	-2.177	-1.837	-1.146
H22	-1.772	-1.406	0.533

Bonds of each atom but hydrogen, with their lengths:
C1: Si2 1.868, H10 1.091, H11 1.090, H12 1.090
Si2: C1 1.868, C3 1.869, C4 1.869, C5 1.878
C3: Si2 1.869, H13 1.091, H14 1.091, H15 1.091
C4: Si2 1.869, H16 1.092, H17 1.090, H18 1.091
C5: Si2 1.878, C6 1.523, C9 1.575, H19 1.094
C6: C5 1.523, C7 1.337, H20 1.079
C7: C6 1.337, Cl8 1.714, C9 1.501
Cl8: C7 1.714
C9: C5 1.575, C7 1.501, H21 1.089, H22 1.090

Double bond: C6=C7

SMILES: C[Si](C)(C)[C@H]1C=C(Cl)C1


atom	x (Å)	y (Å)	z (Å)
C1	-1.328	-0.723	2.686
C2	-2.263	-0.752	1.731
C3	-2.016	-1.142	0.345
C4	-0.665	-1.630	-0.097
C5	0.313	-0.500	-0.322
C6	-0.040	0.616	-1.081
C7	0.862	1.646	-1.302
C8	2.150	1.592	-0.767
N9	3.078	2.602	-1.039
C10	2.510	0.478	-0.010
C11	1.599	-0.549	0.207
N12	-3.038	-1.015	-0.427
O13	-2.747	-1.370	-1.752
H14	-1.578	-0.416	3.690
H15	-0.300	-0.986	2.489
H16	-3.282	-0.459	1.949
H17	-0.271	-2.299	0.668
H18	-0.788	-2.208	-1.011
H19	-1.034	0.677	-1.506
H20	0.567	2.501	-1.899
H21	2.662	3.497	-1.238
H22	3.804	2.689	-0.347
H23	3.507	0.413	0.409
H24	1.900	-1.403	0.800
H25	-3.600	-1.261	-2.177

Bonds of each atom but hydrogen, with their lengths:
C1: C2 1.337, H14 1.079, H15 1.079
C2: C1 1.337, C3 1.461, H16 1.082
C3: C2 1.461, C4 1.503, N12 1.287
C4: C3 1.503, C5 1.511, H17 1.090, H18 1.088
C5: C4 1.511, C6 1.395, C11 1.391
C6: C5 1.395, C7 1.387, H19 1.083
C7: C6 1.387, C8 1.396, H20 1.084
C8: C7 1.396, N9 1.398, C10 1.394
N9: C8 1.398, H21 1.007, H22 1.007
C10: C8 1.394, C11 1.390, H23 1.083
C11: C5 1.391, C10 1.390, H24 1.082
N12: C3 1.287, O13 1.402
O13: N12 1.402, H25 0.959

Double bonds: C1=C2, C3=N12
Aromatic bonds: C5:C6, C5:C11, C6:C7, C7:C8, C8:C10, C10:C11

SMILES: C=C/C(Cc1ccc(N)cc1)=N/O


atom	x (Å)	y (Å)	z (Å)
Cl1	-1.278	-0.637	-2.400
C2	-0.096	0.512	-1.724
C3	-0.129	0.519	-0.221
O4	0.375	-0.722	0.238
C5	0.197	-0.936	1.575
Br6	1.357	0.213	2.702
H7	0.885	0.215	-2.082
H8	-0.345	1.496	-2.109
H9	-1.150	0.667	0.143
H10	0.501	1.331	0.152
H11	0.497	-1.949	1.809
H12	-0.811	-0.708	1.917

Bonds of each atom but hydrogen, with their lengths:
Cl1: C2 1.782
C2: Cl1 1.782, C3 1.503, H7 1.086, H8 1.086
C3: C2 1.503, O4 1.416, H9 1.094, H10 1.093
O4: C3 1.416, C5 1.366
C5: O4 1.366, Br6 1.984, H11 1.082, H12 1.089
Br6: C5 1.984

SMILES: ClCCOCBr


atom	x (Å)	y (Å)	z (Å)
C1	2.245	-1.695	2.255
C2	1.291	-0.965	1.660
C3	1.205	-0.894	0.213
C4	0.320	-0.226	-0.557
C5	0.406	-0.285	-2.055
C6	-0.773	0.589	0.035
O7	-0.996	0.766	1.209
O8	-1.533	1.142	-0.931
C9	-2.614	1.940	-0.442
H10	2.318	-1.752	3.331
H11	2.971	-2.251	1.676
H12	0.570	-0.415	2.243
H13	1.962	-1.466	-0.315
H14	0.528	0.708	-2.482
H15	1.250	-0.902	-2.355
H16	-0.504	-0.705	-2.485
H17	-3.119	2.316	-1.325
H18	-3.288	1.336	0.159
H19	-2.238	2.759	0.165

Bonds of each atom but hydrogen, with their lengths:
C1: C2 1.341, H10 1.080, H11 1.082
C2: C1 1.341, C3 1.451, H12 1.078
C3: C2 1.451, C4 1.350, H13 1.086
C4: C3 1.350, C5 1.502, C6 1.486
C5: C4 1.502, H14 1.088, H15 1.088, H16 1.091
C6: C4 1.486, O7 1.208, O8 1.348
O7: C6 1.208
O8: C6 1.348, C9 1.430
C9: O8 1.430, H17 1.084, H18 1.086, H19 1.087

Double bonds: C1=C2, C3=C4, C6=O7

SMILES: C=C/C=C(/C)C(=O)OC


atom	x (Å)	y (Å)	z (Å)
C1	-2.457	-2.999	-0.643
S2	-0.922	-2.803	0.195
O3	-0.837	-3.738	1.277
O4	0.140	-2.720	-0.770
C5	-1.064	-1.129	0.924
O6	-2.045	-0.472	0.719
C7	0.132	-0.730	1.749
C8	0.334	0.779	1.739
O9	0.130	1.418	2.747
C10	0.780	1.420	0.472
C11	0.888	2.812	0.444
C12	1.298	3.454	-0.714
C13	1.604	2.711	-1.852
C14	1.498	1.325	-1.829
C15	1.087	0.677	-0.670
H16	-3.264	-2.961	0.082
H17	-2.557	-2.216	-1.388
H18	-2.400	-3.979	-1.111
H19	-0.063	-1.039	2.776
H20	1.014	-1.265	1.392
H21	0.645	3.367	1.338
H22	1.380	4.531	-0.734
H23	1.925	3.212	-2.755
H24	1.737	0.747	-2.710
H25	1.017	-0.403	-0.675

Bonds of each atom but hydrogen, with their lengths:
C1: S2 1.760, H16 1.086, H17 1.085, H18 1.088
S2: C1 1.760, O3 1.433, O4 1.437, C5 1.831
O3: S2 1.433
O4: S2 1.437
C5: S2 1.831, O6 1.198, C7 1.507
O6: C5 1.198
C7: C5 1.507, C8 1.522, H19 1.090, H20 1.092
C8: C7 1.522, O9 1.211, C10 1.488
O9: C8 1.211
C10: C8 1.488, C11 1.396, C15 1.397
C11: C10 1.396, C12 1.386, H21 1.080
C12: C11 1.386, C13 1.393, H22 1.080
C13: C12 1.393, C14 1.390, H23 1.081
C14: C13 1.390, C15 1.390, H24 1.080
C15: C10 1.397, C14 1.390, H25 1.082

Double bonds: S2=O3, S2=O4, C5=O6, C8=O9
Aromatic bonds: C10:C11, C10:C15, C11:C12, C12:C13, C13:C14, C14:C15

SMILES: CS(=O)(=O)C(=O)CC(=O)c1ccccc1